**Conformers of CC(=O)N[C@@H]1C[C@@H](C)CCC1=O (calculated, isolated molecules, atoms numbered as in the SMILES, hydrogens last, machine-learned potential, ±0.004 eV)**

conformer	shape	relative energy (eV)
1	C1-C2-N4-C5 -174°; C2-N4-C5-C6 -79°	0.000
2	C1-C2-N4-C5 -177°; C2-N4-C5-C6 -77°	0.114
3	C1-C2-N4-C5 -172°; C2-N4-C5-C6 -80°	0.117
4	C1-C2-N4-C5 -172°; C2-N4-C5-C6 -77°	0.157
5	C1-C2-N4-C5 6°; C2-N4-C5-C6 -81°	0.230